Conformers (computed, isolated molecules, atoms numbered as in the SMILES, hydrogens last, from a machine-learned potential, ±0.004 eV):

CO/C=C\C=N\C#N

conformer  shape                                energy above the lowest (eV)
1          C1-O2-C3-C4 177°; C3-C4-C5-N6 -180°  0.000
2          C1-O2-C3-C4 0°; C3-C4-C5-N6 -180°    0.116
3          C1-O2-C3-C4 -180°; C3-C4-C5-N6 -1°   0.152
4          C1-O2-C3-C4 -16°; C3-C4-C5-N6 -22°   0.235

CO/C=C/C=N\C(=O)OC

conformer  shape                                                                     energy above the lowest (eV)
1          C1-O2-C3-C4 0°; C3-C4-C5-N6 177°; C5-N6-C7-O8 62°; N6-C7-O9-C10 -176°     0.000
2          C1-O2-C3-C4 179°; C3-C4-C5-N6 -177°; C5-N6-C7-O8 -71°; N6-C7-O9-C10 176°  0.111
3          C1-O2-C3-C4 -177°; C3-C4-C5-N6 178°; C5-N6-C7-O8 77°; N6-C7-O9-C10 -176°  0.111
4          C1-O2-C3-C4 0°; C3-C4-C5-N6 178°; C5-N6-C7-O8 52°; N6-C7-O9-C10 3°        0.144
5          C1-O2-C3-C4 2°; C3-C4-C5-N6 31°; C5-N6-C7-O8 -92°; N6-C7-O9-C10 175°      0.167

CO/C=C\C=N/C(=O)OC

conformer  shape                                                                      energy above the lowest (eV)
1          C1-O2-C3-C4 -180°; C3-C4-C5-N6 -178°; C5-N6-C7-O8 -75°; N6-C7-O9-C10 175°  0.000
2          C1-O2-C3-C4 -177°; C3-C4-C5-N6 178°; C5-N6-C7-O8 78°; N6-C7-O9-C10 -176°   0.001

CO/C=C\C=N\C(=O)OC

conformer  shape                                                                     energy above the lowest (eV)
1          C1-O2-C3-C4 -180°; C3-C4-C5-N6 179°; C5-N6-C7-O8 -24°; N6-C7-O9-C10 180°  0.000
2          C1-O2-C3-C4 174°; C3-C4-C5-N6 -179°; C5-N6-C7-O8 1°; N6-C7-O9-C10 180°    0.004
3          C1-O2-C3-C4 0°; C3-C4-C5-N6 180°; C5-N6-C7-O8 0°; N6-C7-O9-C10 180°       0.074
4          C1-O2-C3-C4 175°; C3-C4-C5-N6 -180°; C5-N6-C7-O8 1°; N6-C7-O9-C10 0°      0.166

CO/C=C/C=N\C1CC1

conformer  shape                                                 energy above the lowest (eV)
1          C1-O2-C3-C4 0°; C3-C4-C5-N6 179°; C5-N6-C7-C8 147°    0.000
2          C1-O2-C3-C4 177°; C3-C4-C5-N6 179°; C5-N6-C7-C8 147°  0.089
3          C1-O2-C3-C4 1°; C3-C4-C5-N6 39°; C5-N6-C7-C8 164°     0.162
4          C1-O2-C3-C4 0°; C3-C4-C5-N6 -180°; C5-N6-C7-C8 -37°   0.231

CO/C=C\C=N/C1CC1

conformer  shape                                                   energy above the lowest (eV)
1          C1-O2-C3-C4 -176°; C3-C4-C5-N6 -179°; C5-N6-C7-C8 147°  0.000
2          C1-O2-C3-C4 -3°; C3-C4-C5-N6 170°; C5-N6-C7-C8 141°     0.119